Computed enthalpies of isomers (isolated molecules, 298.15 K):

C7H8N2O (±0.009 eV)

isomer	enthalpy above the lowest of these (eV)
N#C[C@@H]1C[C@@H]1/C=C/C(N)=O	0.070
N#C[C@@H]1C[C@H]1/C=C\C(N)=O	0.068
N#C[C@@H]1C[C@@H]1/C=C\C(N)=O	0.029
N#C[C@@H]1C[C@H]1/C=C/C(N)=O	0.000

C16H24 (±0.03 eV)

isomer	enthalpy above the lowest of these (eV)
CC(C)C/C=C/c1cccc(C(C)(C)C)c1	0.627
CC(C)c1cccc(/C=C/CC(C)(C)C)c1	0.572
c1ccc(CCCC2CCCCCC2)cc1	0.480
CC(C)(C)[C@@H]1CCC[C@H]1Cc1ccccc1	0.224
CC(C)(C)[C@@H]1CC[C@@H](Cc2ccccc2)C1	0.215
CC(C)(C)[C@@H]1CCCC[C@H]1c1ccccc1	0.187
CC(C)[C@@H]1CCCC[C@H]1Cc1ccccc1	0.136
CC(C)[C@H]1CC[C@H](Cc2ccccc2)CC1	0.073
CC(C)[C@@H]1CCC[C@H](Cc2ccccc2)C1	0.066
CC(C)(C)[C@H]1CC[C@H](c2ccccc2)CC1	0.064
Cc1ccc([C@H]2CC[C@H](C(C)C)CC2)cc1	0.009
CC(C)[C@@H]1C[C@H](C)CC[C@H]1c1ccccc1	0.000

C11H14O (±0.01 eV)

isomer	enthalpy above the lowest of these (eV)
C=C/C=C(/CC=C)C(=O)CC=C	0.098
C=C/C=C(\CC=C)C(=O)CC=C	0.000

C14H18N2O2S (±0.013 eV)

isomer	enthalpy above the lowest of these (eV)
O[C@@H]1CO[C@H](/N=C\[C@H]2NCCc3ccccc32)SC1	0.174
O[C@@H]1CO[C@H](/N=C\[C@@H]2NCCc3ccccc32)SC1	0.091
O[C@@H]1CO[C@@H](/N=C\[C@@H]2NCCc3ccccc32)SC1	0.017
O[C@@H]1CO[C@@H](/N=C/[C@@H]2NCCc3ccccc32)SC1	0.000

C11H8ClN (±0.01 eV)

isomer	enthalpy above the lowest of these (eV)
C=C(/C=C\Cl)c1ccc(C#N)cc1	0.064
C=C(/C=C/Cl)c1ccc(C#N)cc1	0.000

C10H12O (±0.009 eV)

isomer	enthalpy above the lowest of these (eV)
C/C=C\c1ccc(OC)cc1	0.085
C/C=C/c1ccc(OC)cc1	0.000

C15H22N6S (±0.04 eV)

isomer	enthalpy above the lowest of these (eV)
c1c(C[C@@H]2CCC[C@@H]3CCSC[C@H]3CN2)nnc2nn[nH]c12	0.550
C(=N\c1cncnn1)/[C@@H]1SCC[C@@]23CNCN[C@@H]2CCC[C@@H]13	0.000

C11H12O2 (±0.01 eV)

isomer	enthalpy above the lowest of these (eV)
C1=C(c2ccco2)[C@@H]([C@@H]2CO2)CC1	0.016
C1=C(c2ccco2)[C@@H]([C@H]2CO2)CC1	0.000